## Conformers, calculated (isolated molecules, atoms numbered as in the SMILES, hydrogens last, from a machine-learned potential, ±0.1 kcal/mol)

### COP(=O)(OC)[C@@H]1C[C@H](OC(C)=O)CO1

conformer: shape, energy above the lowest (kcal/mol)
1: C1-O2-P3-O4 35°; O2-P3-O5-C6 -77°; O2-P3-C7-C8 179°; C8-C9-O10-C11 74°; C9-O10-C11-C12 180°, 0.00
2: C1-O2-P3-O4 46°; O2-P3-O5-C6 -45°; O2-P3-C7-C8 -139°; C8-C9-O10-C11 77°; C9-O10-C11-C12 -171°, 1.20
3: C1-O2-P3-O4 -29°; O2-P3-O5-C6 83°; O2-P3-C7-C8 62°; C8-C9-O10-C11 77°; C9-O10-C11-C12 179°, 1.78
4: C1-O2-P3-O4 -44°; O2-P3-O5-C6 -157°; O2-P3-C7-C8 -45°; C8-C9-O10-C11 172°; C9-O10-C11-C12 -179°, 1.90
5: C1-O2-P3-O4 -36°; O2-P3-O5-C6 73°; O2-P3-C7-C8 172°; C8-C9-O10-C11 76°; C9-O10-C11-C12 179°, 2.08

### COP(=O)(OC)[C@@H]1C[C@@H](S(C)(=O)=O)CO1

1: C1-O2-P3-O4 33°; O2-P3-O5-C6 -76°; O2-P3-C7-C8 179°; C8-C9-S10-C11 58°, 0.00
2: C1-O2-P3-O4 50°; O2-P3-O5-C6 163°; O2-P3-C7-C8 -75°; C8-C9-S10-C11 -178°, 0.26
3: C1-O2-P3-O4 35°; O2-P3-O5-C6 -75°; O2-P3-C7-C8 178°; C8-C9-S10-C11 -81°, 1.49
4: C1-O2-P3-O4 -47°; O2-P3-O5-C6 -148°; O2-P3-C7-C8 -177°; C8-C9-S10-C11 -178°, 1.99
5: C1-O2-P3-O4 -34°; O2-P3-O5-C6 73°; O2-P3-C7-C8 170°; C8-C9-S10-C11 58°, 2.24

### COP(=O)(OC)O[C@@H]1C[C@@H](C2CC2)CO1

1: C1-O2-P3-O4 -49°; O2-P3-O5-C6 79°; O2-P3-O7-C8 -154°; P3-O7-C8-C9 -102°; C9-C10-C11-C12 -88°, 0.00
2: C1-O2-P3-O4 -50°; O2-P3-O5-C6 75°; O2-P3-O7-C8 -147°; P3-O7-C8-C9 -115°; C9-C10-C11-C12 -158°, 0.08
3: C1-O2-P3-O4 43°; O2-P3-O5-C6 -83°; O2-P3-O7-C8 173°; P3-O7-C8-C9 -89°; C9-C10-C11-C12 -158°, 0.68
4: C1-O2-P3-O4 36°; O2-P3-O5-C6 -54°; O2-P3-O7-C8 -70°; P3-O7-C8-C9 -83°; C9-C10-C11-C12 -157°, 0.77
5: C1-O2-P3-O4 -46°; O2-P3-O5-C6 59°; O2-P3-O7-C8 101°; P3-O7-C8-C9 -77°; C9-C10-C11-C12 -88°, 1.30

### COP(=O)(OC)O[C@@H]1C[C@H](C2CC2)CO1

1: C1-O2-P3-O4 40°; O2-P3-O5-C6 172°; O2-P3-O7-C8 -92°; P3-O7-C8-C9 180°; C9-C10-C11-C12 159°, 0.00
2: C1-O2-P3-O4 -30°; O2-P3-O5-C6 68°; O2-P3-O7-C8 -97°; P3-O7-C8-C9 -169°; C9-C10-C11-C12 159°, 0.09
3: C1-O2-P3-O4 -48°; O2-P3-O5-C6 77°; O2-P3-O7-C8 -154°; P3-O7-C8-C9 -81°; C9-C10-C11-C12 87°, 0.31
4: C1-O2-P3-O4 -177°; O2-P3-O5-C6 175°; O2-P3-O7-C8 -83°; P3-O7-C8-C9 -96°; C9-C10-C11-C12 87°, 1.88
5: C1-O2-P3-O4 -33°; O2-P3-O5-C6 -54°; O2-P3-O7-C8 -98°; P3-O7-C8-C9 -168°; C9-C10-C11-C12 -93°, 2.00